# Electron affinities of radicals, computed (gas phase, 298.15 K, ±1.9 kJ/mol)

| radical | anion | electron affinity (kJ/mol) |
| --- | --- | --- |
| CC(C)(C)[CH]C(=O)S | CC(C)(C)[CH-]C(=O)S | 209.5 |
| CC(C)(C)CC(=O)[S] | CC(C)(C)CC(=O)[S-] | 278.7 |
| CC(C)[CH]C(=O)S | CC(C)[CH-]C(=O)S | 207.3 |
| CC(C)CC(=O)[S] | CC(C)CC(=O)[S-] | 279.4 |
| CN(C)[CH]C(=O)S | CN(C)[CH-]C(=O)S | 146.7 |
| CN(C)CC(=O)[S] | CN(C)CC(=O)[S-] | 266.0 |
| CO[CH]C(=O)S | CO[CH-]C(=O)S | 174.7 |
| COCC(=O)[S] | COCC(=O)[S-] | 292.1 |
| COc1ccc([CH]C(=O)S)cc1 | COc1ccc([CH-]C(=O)S)cc1 | 212.7 |
| COc1ccc(CC(=O)[S])cc1 | COc1ccc(CC(=O)[S-])cc1 | 280.0 |
| [CH2]S(=O)(=O)CC(=O)S | [CH2-]S(=O)(=O)CC(=O)S | 276.9 |
| CS(=O)(=O)[CH]C(=O)S | CS(=O)(=O)[CH-]C(=O)S | 336.9 |
| CS(=O)(=O)CC(=O)[S] | CS(=O)(=O)CC(=O)[S-] | 340.2 |